Conformers of CN(C)[C@@H]1CC[C@@H](CCO)C[C@@H](N[C@H](F)S(N)(=O)=O)C1, calculated (isolated molecules, atoms numbered as in the SMILES, hydrogens last, ±0.4 kJ/mol):

| conformer | shape | energy above the lowest (kJ/mol) |
| --- | --- | --- |
| 1 | C1-N2-C4-C5 -67°; C6-C7-C8-C9 65°; C7-C8-C9-O10 74°; C8-C9-O10-H37 64°; C11-C12-N13-C14 -163°; hydrogen bond N13-H···O10 1.93 Å; hydrogen bond N17-H···N2 1.97 Å | 0.00 |
| 2 | C1-N2-C4-C5 -158°; C6-C7-C8-C9 -176°; C7-C8-C9-O10 58°; C8-C9-O10-H37 -173°; C11-C12-N13-C14 -101°; hydrogen bond N17-H···N2 1.98 Å | 0.66 |
| 3 | C1-N2-C4-C5 63°; C6-C7-C8-C9 -59°; C7-C8-C9-O10 -176°; C8-C9-O10-H37 60°; C11-C12-N13-C14 178° | 7.84 |
| 4 | C1-N2-C4-C5 169°; C6-C7-C8-C9 -172°; C7-C8-C9-O10 -84°; C8-C9-O10-H37 178°; C11-C12-N13-C14 -166° | 7.95 |
| 5 | C1-N2-C4-C5 169°; C6-C7-C8-C9 -61°; C7-C8-C9-O10 77°; C8-C9-O10-H37 66°; C11-C12-N13-C14 -78° | 11.58 |